# Reaction energies, computed (isolated molecules, 298.15 K, from a machine-learned potential, ±3 kJ/mol)

{"reaction": "CNC1C(C(N)=O)c2cc(C(F)(F)F)cnc2C1C(C)(C)C + O[N+](=O)[O-] → CNC1C(C(N)=O)c2c(ncc(C(F)(F)F)c2[N+](=O)[O-])C1C(C)(C)C + O", "type": "nitration of the aromatic ring with nitric acid", "delta_h_kj_per_mol": -88, "gibbs_energy_of_reaction_kj_per_mol": -79}
{"reaction": "N#Cc1ccc([SiH2]OCC(F)F)cc1 + ClCl → N#Cc1ccc([SiH2]OC(Cl)C(F)F)cc1 + Cl", "type": "chlorination of a saturated carbon", "delta_h_kj_per_mol": -125, "gibbs_energy_of_reaction_kj_per_mol": -121}
{"reaction": "NC(=O)c1nc(C2CC2)co1 + ClCl → NC(=O)c1nc(C2(Cl)CC2)co1 + Cl", "type": "chlorination of a saturated carbon", "delta_h_kj_per_mol": -109, "gibbs_energy_of_reaction_kj_per_mol": -106}
{"reaction": "CC(C[Si](C)(C)C)OC(=O)C[N+](=O)[O-] + 3 [H][H] → CC(C[Si](C)(C)C)OC(=O)CN + 2 O", "type": "reduction of the nitro group with hydrogen", "delta_h_kj_per_mol": -454, "gibbs_energy_of_reaction_kj_per_mol": -443}
{"reaction": "O=C(O)N1CCC(Cl)CC1=O → O=C(O)N1CC=CCC1=O + Cl", "type": "loss of hydrogen chloride", "delta_h_kj_per_mol": 58, "gibbs_energy_of_reaction_kj_per_mol": 10}
{"reaction": "CSc1cc(CSc2cccc3ccccc23)cc2ccccc12 + OO → CS(=O)c1cc(CSc2cccc3ccccc23)cc2ccccc12 + O", "type": "oxidation of the sulfur atom with hydrogen peroxide", "delta_h_kj_per_mol": -206, "gibbs_energy_of_reaction_kj_per_mol": -201}